**Electron affinities of radicals, computed (gas phase, 298.15 K, ±1.9 kJ/mol)**

| radical | anion | electron affinity (kJ/mol) |
| --- | --- | --- |
| [NH]CCCC(Br)CO | [NH-]CCCC(Br)CO | 115 |
| O=C(O)[CH]CCCBr | O=C(O)[CH-]CCCBr | 199 |
| NCCCC(Br)C[O] | NCCCC(Br)C[O-] | 255 |
| [O]B(O)CCCBr | [O-]B(O)CCCBr | 326 |
| [O]C(=O)CCCCBr | O=C([O-])CCCCBr | 350 |